A relaxed molecule: calculated positions (bohr); atoms in the order of the SMILES, hydrogens last

## C=CC[C@@H]1NC(=O)[C@@H]1[S@@](C)=O

{"atoms": ["C", "C", "C", "C", "N", "C", "O", "C", "S", "C", "O", "H", "H", "H", "H", "H", "H", "H", "H", "H", "H", "H"],
 "positions": [[2.222, 0.613, 6.392], [0.569, -0.849, 5.182], [-0.752, -0.108, 2.791], [0.18, -1.718, 0.606], [2.817, -1.251, -0.122], [2.319, -0.537, -2.542], [3.61, 0.169, -4.274], [-0.54, -0.96, -2.138], [-2.446, 1.844, -2.46], [-2.169, 1.958, -5.833], [-5.069, 1.096, -1.834], [3.157, -0.016, 8.094], [2.656, 2.495, 5.716], [0.164, -2.724, 5.913], [-2.793, -0.365, 2.966], [-0.398, 1.882, 2.385], [-0.187, -3.714, 0.974], [4.441, -1.325, 0.866], [-1.39, -2.448, -3.278], [-3.048, 0.267, -6.61], [-0.172, 2.058, -6.327], [-3.173, 3.635, -6.463]]}